# Conformers (computed, gas phase, atoms numbered as in the SMILES, hydrogens last, ±0.4 kJ/mol)

## C/C(S)=C\c1ccc(C(F)(F)F)cc1

| conformer | shape | ΔE (kJ/mol) |
| --- | --- | --- |
| 1 | C1-C2-S3-H18 -32°; C2-C4-C5-C6 140°; C7-C8-C9-F10 24° | 0.0 |
| 2 | C1-C2-S3-H18 176°; C2-C4-C5-C6 -40°; C7-C8-C9-F10 -160° | 0.7 |
| 3 | C1-C2-S3-H18 -180°; C2-C4-C5-C6 90°; C7-C8-C9-F10 88° | 7.3 |
| 4 | C1-C2-S3-H18 4°; C2-C4-C5-C6 89°; C7-C8-C9-F10 90° | 7.4 |

## C/C(S)=C\c1ccc(Cl)cc1

| conformer | shape | ΔE (kJ/mol) |
| --- | --- | --- |
| 1 | C1-C2-S3-H15 180°; C2-C4-C5-C6 90° | 0.0 |
| 2 | C1-C2-S3-H15 0°; C2-C4-C5-C6 91° | 0.2 |